Computed geometry and vibrations (isolated molecules, Å, at the energy minimum):

**CO[C@@H]1C[C@@H](S)CO1, C5H10O2S**

Harmonic vibrations (cm^-1): 70, 86, 123, 192, 219, 266, 294, 324, 432, 502, 563, 774, 796, 881, 913, 939, 961, 979, 1010, 1084, 1117, 1119, 1150, 1186, 1191, 1229, 1260, 1290, 1313, 1341, 1355, 1396, 1400, 1478, 1484, 1498, 1523, 1530, 2691, 3015, 3046, 3050, 3069, 3090, 3093, 3109, 3151, 3153
Zero-point energy: 94.0 kcal/mol
Entropy at 298.15 K (vibrations below 60 cm^-1 counted as 60): 388.2 J/(mol K)
Rotational constants (GHz): 4.370, 0.926, 0.866

18
CO[C@@H]1C[C@@H](S)CO1
H 0.271 0.906 1.933
C -0.333 0.785 1.033
H -0.316 -1.403 1.373
H -1.506 -2.898 0.005
O 0.974 -0.803 -0.055
H 1.542 0.415 -1.633
O -1.342 -0.857 -0.314
C 1.409 0.468 -0.554
H -1.344 1.130 1.223
C 0.333 1.479 -0.150
S 0.942 3.152 0.135
H -2.246 -2.242 -1.473
H 2.367 0.706 -0.090
C -1.386 -2.182 -0.813
H -0.393 1.589 -0.954
H -0.479 -2.423 -1.367
H 1.786 2.836 1.125
C -0.280 -0.657 0.576

**CO[C@@H]1C[C@H](S)CO1, C5H10O2S**

Harmonic vibrations (cm^-1): 51, 97, 141, 212, 245, 294, 330, 358, 408, 551, 600, 746, 785, 871, 895, 954, 962, 989, 1014, 1084, 1093, 1104, 1150, 1187, 1197, 1236, 1250, 1260, 1307, 1332, 1355, 1392, 1397, 1479, 1485, 1498, 1520, 1525, 2696, 3018, 3057, 3059, 3080, 3092, 3099, 3124, 3150, 3152
Zero-point energy: 94.2 kcal/mol
Entropy at 298.15 K (vibrations below 60 cm^-1 counted as 60): 382.9 J/(mol K)
Rotational constants (GHz): 2.728, 1.273, 1.116

18
CO[C@@H]1C[C@H](S)CO1
S 0.194 1.072 2.529
H -2.604 -1.821 -0.316
H -0.874 1.744 0.111
C -1.805 -1.363 -0.890
H 2.428 -0.302 -0.037
H -2.158 -0.436 -1.341
C 1.445 -0.342 0.430
O 0.185 0.602 -1.261
H 1.451 -1.084 1.223
H 0.722 -1.327 -1.420
O -0.738 -1.121 0.010
H 0.527 2.517 -0.657
C 0.149 1.591 -0.231
C 1.029 1.055 0.920
H -0.767 0.208 2.178
C 0.410 -0.635 -0.635
H -1.492 -2.046 -1.685
H 1.900 1.689 1.072

**CC(=O)OCOC(=S)CCCO, C7H12O4S**

Harmonic vibrations (cm^-1): 14, 46, 49, 60, 89, 99, 142, 169, 211, 214, 321, 324, 334, 409, 438, 483, 495, 544, 606, 645, 680, 778, 803, 846, 871, 958, 1014, 1023, 1031, 1074, 1094, 1106, 1129, 1156, 1171, 1191, 1238, 1266, 1289, 1301, 1332, 1373, 1384, 1409, 1411, 1423, 1441, 1479, 1480, 1487, 1494, 1507, 1516, 1825, 3027, 3049, 3067, 3069, 3098, 3098, 3107, 3142, 3144, 3174, 3186, 3782
Zero-point energy: 121.8 kcal/mol
Entropy at 298.15 K (vibrations below 60 cm^-1 counted as 60): 493.9 J/(mol K)
Rotational constants (GHz): 1.252, 0.469, 0.398

24
CC(=O)OCOC(=S)CCCO
H 0.252 3.376 -0.455
C -0.958 -1.812 -0.073
H 1.165 -3.667 -2.794
O 0.288 -0.750 -2.110
H -1.525 -2.513 0.531
C 0.586 -1.873 -1.812
O -0.235 -0.919 0.770
C -0.283 2.653 0.158
O -1.231 3.389 0.914
H 1.370 1.316 0.404
H -0.543 1.589 2.777
H -1.904 2.772 1.216
C -0.916 0.036 1.396
O 0.002 -2.546 -0.777
H 1.315 2.624 1.589
C 1.615 -2.729 -2.478
H 2.401 -2.964 -1.764
H -0.786 1.958 -0.520
C 0.021 0.992 2.067
C 0.706 1.905 1.040
S -2.546 0.181 1.381
H 2.028 -2.200 -3.329
H -1.599 -1.238 -0.737
H 0.775 0.419 2.607

**CCc1ccc(C(C)C)o1, C9H14O**

Harmonic vibrations (cm^-1): 42, 61, 111, 159, 172, 220, 235, 268, 299, 347, 377, 444, 471, 605, 641, 694, 706, 787, 799, 844, 895, 935, 954, 971, 981, 1003, 1029, 1079, 1096, 1107, 1145, 1181, 1228, 1239, 1250, 1297, 1345, 1361, 1367, 1398, 1410, 1418, 1421, 1484, 1497, 1498, 1505, 1509, 1514, 1520, 1618, 1658, 3019, 3035, 3038, 3043, 3045, 3095, 3109, 3114, 3123, 3123, 3128, 3129, 3254, 3268
Zero-point energy: 132.5 kcal/mol
Entropy at 298.15 K (vibrations below 60 cm^-1 counted as 60): 425.4 J/(mol K)
Rotational constants (GHz): 2.676, 0.802, 0.661

24
CCc1ccc(C(C)C)o1
C -1.170 1.301 -1.000
H -2.462 -0.197 -0.100
H -1.852 2.416 -2.713
C -0.937 1.944 -2.360
H 1.078 -0.397 3.146
H 0.682 -2.830 3.409
C 1.339 0.542 -0.990
C 0.584 -2.368 2.428
H -0.644 1.191 -3.092
C 1.395 -1.076 2.352
H -0.471 -2.169 2.248
O 0.020 0.116 0.753
H -2.055 -0.506 -1.791
H 0.926 -3.079 1.678
H -0.155 2.702 -2.317
C -2.299 0.273 -1.068
H -1.464 2.081 -0.290
C 0.086 0.683 -0.490
H 2.453 -1.282 2.511
H -3.227 0.752 -1.380
H 1.683 0.893 -1.946
H 3.135 -0.444 -0.038
C 1.256 -0.389 1.043
C 2.100 -0.156 0.008

**CSc1cc2ccc(CO)cc2o1, C10H10O2S**

Harmonic vibrations (cm^-1): 31, 43, 71, 125, 143, 168, 223, 248, 286, 302, 340, 382, 422, 458, 471, 563, 628, 646, 670, 723, 760, 775, 815, 834, 845, 881, 932, 962, 973, 979, 988, 997, 1069, 1095, 1139, 1164, 1196, 1208, 1262, 1300, 1320, 1354, 1356, 1388, 1422, 1460, 1475, 1493, 1515, 1528, 1572, 1631, 1667, 3024, 3057, 3094, 3155, 3161, 3187, 3196, 3203, 3266, 3831
Zero-point energy: 112.2 kcal/mol
Entropy at 298.15 K (vibrations below 60 cm^-1 counted as 60): 461.1 J/(mol K)
Rotational constants (GHz): 2.267, 0.318, 0.291

23
CSc1cc2ccc(CO)cc2o1
H -1.328 -4.195 3.472
C 0.048 1.181 -1.770
S 0.435 -2.691 3.041
C 0.393 2.211 -0.873
C 0.497 0.647 0.932
H -1.463 -3.548 1.826
O 0.901 2.224 -3.800
H 0.881 2.766 1.142
C 0.153 -0.356 0.025
H -1.967 -2.556 3.223
C -0.182 1.511 -3.220
H -0.333 -0.936 -1.995
H 0.486 3.217 -1.259
C 0.622 -0.014 2.203
C -0.075 -0.129 -1.323
H -1.044 2.167 -3.329
C -1.260 -3.297 2.863
O 0.082 -1.567 0.647
H 1.702 1.721 -3.636
H -0.389 0.592 -3.776
C 0.367 -1.327 1.975
C 0.620 1.962 0.469
H 0.857 0.415 3.161

**C=Cc1nncc2c1[C@@H](P(C)C)[C@@](S)(C=C)CC2, C14H19N2PS**

Harmonic vibrations (cm^-1): 39, 51, 60, 67, 83, 117, 143, 167, 173, 196, 210, 218, 231, 247, 249, 259, 282, 285, 294, 318, 333, 372, 375, 449, 473, 509, 527, 548, 590, 604, 642, 678, 687, 709, 713, 726, 747, 824, 830, 859, 864, 879, 889, 914, 916, 937, 948, 967, 969, 983, 994, 1007, 1026, 1037, 1058, 1072, 1111, 1142, 1151, 1195, 1211, 1232, 1238, 1257, 1285, 1315, 1318, 1332, 1333, 1344, 1360, 1393, 1398, 1422, 1455, 1466, 1468, 1470, 1478, 1479, 1481, 1496, 1584, 1602, 1674, 1686, 2688, 3027, 3033, 3035, 3040, 3078, 3080, 3101, 3112, 3118, 3134, 3135, 3141, 3159, 3161, 3172, 3192, 3248, 3260
Zero-point energy: 188.2 kcal/mol
Entropy at 298.15 K (vibrations below 60 cm^-1 counted as 60): 586.2 J/(mol K)
Rotational constants (GHz): 0.478, 0.329, 0.262

37
C=Cc1nncc2c1[C@@H](P(C)C)[C@@](S)(C=C)CC2
C -0.561 2.534 0.935
C 3.455 0.833 1.684
S 0.077 0.233 3.089
C -1.443 1.531 0.242
H -1.014 2.741 1.908
H 0.306 -1.300 0.682
H -0.335 -1.335 -2.489
C 0.944 0.582 1.498
H -0.426 0.427 -2.683
H 3.439 1.876 1.405
H -0.573 3.475 0.384
C -2.721 1.902 -0.177
C -1.083 0.203 0.058
C 2.202 -1.795 -1.134
C 0.872 2.063 1.140
C -2.089 -0.655 -0.442
H -2.560 -3.992 -1.214
C -1.882 -2.108 -0.579
C -2.760 -2.932 -1.159
H 2.887 -1.855 -0.290
P 1.415 -0.135 -1.184
C 0.313 -0.258 0.361
H 1.466 -2.598 -1.062
H -3.682 -2.554 -1.575
C 2.345 0.100 1.764
H -3.052 2.929 -0.087
H -0.967 -2.519 -0.176
H 2.416 -0.945 2.048
H 0.860 -0.475 -3.476
N -3.299 -0.218 -0.802
H 1.448 2.209 0.223
H -1.176 0.276 2.616
N -3.610 1.069 -0.704
C 0.249 -0.420 -2.574
H 1.341 2.652 1.928
H 2.780 -1.931 -2.048
H 4.418 0.391 1.891